Vibrations (computed, gas phase, harmonic):

C=C[C@@H]1C[C@@H](C(=O)O)OC1=O, C7H8O4:

Harmonic vibrations (cm^-1): 47, 65, 79, 83, 202, 229, 288, 320, 390, 401, 524, 554, 614, 619, 670, 697, 770, 794, 829, 859, 948, 975, 984, 1004, 1010, 1072, 1114, 1145, 1173, 1188, 1212, 1268, 1300, 1303, 1328, 1334, 1368, 1435, 1467, 1501, 1699, 1835, 1866, 3060, 3072, 3131, 3137, 3148, 3159, 3245, 3766
Zero-point energy: 3.985 eV
Entropy at 298.15 K (vibrations below 60 cm^-1 counted as 60): 422.3 J/(mol K)
Rotational constants (GHz): 1.937, 0.770, 0.665

C=C[C@@H]1C[C@H](C(=O)O)OC1=O, C7H8O4:

Harmonic vibrations (cm^-1): 48, 75, 97, 110, 173, 228, 298, 326, 408, 442, 532, 572, 618, 627, 659, 679, 722, 773, 830, 887, 949, 984, 994, 1017, 1023, 1042, 1104, 1155, 1168, 1217, 1242, 1263, 1298, 1328, 1343, 1350, 1381, 1409, 1461, 1506, 1696, 1850, 1871, 3007, 3068, 3084, 3154, 3154, 3179, 3246, 3728
Zero-point energy: 3.991 eV
Entropy at 298.15 K (vibrations below 60 cm^-1 counted as 60): 417.5 J/(mol K)
Rotational constants (GHz): 1.869, 0.775, 0.609

C=C[C@@H]1C[C@H](C(C)=O)OC1=O, C8H10O3:

Harmonic vibrations (cm^-1): 58, 74, 88, 121, 165, 199, 238, 287, 353, 424, 460, 474, 530, 591, 600, 686, 732, 755, 781, 853, 910, 954, 959, 993, 1004, 1026, 1033, 1070, 1101, 1132, 1170, 1208, 1236, 1257, 1305, 1326, 1352, 1359, 1370, 1400, 1456, 1464, 1479, 1515, 1691, 1776, 1850, 3050, 3081, 3086, 3096, 3121, 3152, 3157, 3167, 3171, 3247
Zero-point energy: 4.599 eV
Entropy at 298.15 K (vibrations below 60 cm^-1 counted as 60): 425.1 J/(mol K)
Rotational constants (GHz): 1.529, 1.048, 0.859